Conformers, calculated (gas phase, atoms numbered as in the SMILES, hydrogens last, ±0.4 kJ/mol)

CP(C)c1cc(-c2ccc([N+](=O)[O-])cc2)n[nH]1

| conformer | shape | ΔE (kJ/mol) |
| --- | --- | --- |
| 1 | C1-P2-C4-C5 -51°; C5-C6-C7-C8 0°; C9-C10-N11-O12 180° | 0.00 |
| 2 | C1-P2-C4-C5 -47°; C5-C6-C7-C8 11°; C9-C10-N11-O12 2° | 0.17 |
| 3 | C1-P2-C4-C5 129°; C5-C6-C7-C8 0°; C9-C10-N11-O12 0° | 4.41 |

C=CN1C[C@H]2C[C@H](CN)CCN[C@H]2N1

| conformer | shape | ΔE (kJ/mol) |
| --- | --- | --- |
| 1 | C1-C2-N3-C4 28°; C6-C7-C8-N9 60°; C7-C8-N9-H26 -70° | 0.00 |
| 2 | C1-C2-N3-C4 27°; C6-C7-C8-N9 64°; C7-C8-N9-H26 55° | 1.29 |
| 3 | C1-C2-N3-C4 15°; C6-C7-C8-N9 -61°; C7-C8-N9-H26 -75° | 2.61 |
| 4 | C1-C2-N3-C4 15°; C6-C7-C8-N9 -61°; C7-C8-N9-H26 -171° | 4.05 |
| 5 | C1-C2-N3-C4 -147°; C6-C7-C8-N9 173°; C7-C8-N9-H26 -169° | 7.14 |